Conformers (computed, gas phase, atoms numbered as in the SMILES, hydrogens last, from a machine-learned potential, ±0.1 kcal/mol):

C#Cc1ccc(C(N)=O)[nH]1

conformer,shape,relative energy (kcal/mol)
1,C5-C6-C7-N8 -1°; C6-C7-N8-H14 11°,0.00
2,C5-C6-C7-N8 -162°; C6-C7-N8-H14 34°,4.45

C#Cc1ccc(C2CC2)[nH]1

conformer,shape,relative energy (kcal/mol)
1,C5-C6-C7-C8 -100°,0.00
2,C5-C6-C7-C8 145°,0.72
3,C5-C6-C7-C8 -35°,0.74

C#Cc1ccc(C=O)[nH]1

conformer,shape,relative energy (kcal/mol)
1,C5-C6-C7-O8 180°,0.00
2,C5-C6-C7-O8 0°,3.65